Calculated conformers (isolated molecules, atoms numbered as in the SMILES, hydrogens last, ±0.1 kcal/mol)

C[C@H]1C[C@@H](S(N)(=O)=O)C[C@H](P(C)C)N1

| conformer | shape | relative energy (kcal/mol) |
| --- | --- | --- |
| 1 | C3-C4-S5-N6 -64°; C4-S5-N6-H22 -114°; C9-C10-P11-C12 172°; C1 on C2 equatorial; S5 on C4 equatorial; P11 on C10 axial | 0.00 |
| 2 | C3-C4-S5-N6 63°; C4-S5-N6-H22 119°; C9-C10-P11-C12 65°; C1 on C2 equatorial; S5 on C4 equatorial; P11 on C10 axial | 0.37 |
| 3 | C3-C4-S5-N6 -61°; C4-S5-N6-H22 117°; C9-C10-P11-C12 -26°; C1 on C2 equatorial; S5 on C4 equatorial; P11 on C10 axial | 2.64 |
| 4 | C3-C4-S5-N6 -174°; C4-S5-N6-H22 -119°; C9-C10-P11-C12 75°; C1 on C2 equatorial; S5 on C4 equatorial; P11 on C10 axial | 2.72 |
| 5 | C3-C4-S5-N6 -176°; C4-S5-N6-H22 -117°; C9-C10-P11-C12 -96°; C1 on C2 equatorial; S5 on C4 equatorial; P11 on C10 axial | 3.90 |

C[C@H]1C[C@@H](S(N)(=O)=O)C[C@@H](P(C)C)N1

| conformer | shape | relative energy (kcal/mol) |
| --- | --- | --- |
| 1 | C3-C4-S5-N6 63°; C4-S5-N6-H22 118°; C9-C10-P11-C12 44°; C1 on C2 equatorial; S5 on C4 equatorial; P11 on C10 equatorial | 0.00 |
| 2 | C3-C4-S5-N6 63°; C4-S5-N6-H22 116°; C9-C10-P11-C12 -163°; C1 on C2 equatorial; S5 on C4 equatorial; P11 on C10 equatorial | 0.12 |
| 3 | C3-C4-S5-N6 -62°; C4-S5-N6-H22 118°; C9-C10-P11-C12 -60°; C1 on C2 equatorial; S5 on C4 equatorial; P11 on C10 equatorial | 0.17 |
| 4 | C3-C4-S5-N6 63°; C4-S5-N6-H22 -118°; C9-C10-P11-C12 174°; C1 on C2 equatorial; S5 on C4 equatorial; P11 on C10 equatorial | 0.25 |
| 5 | C3-C4-S5-N6 -61°; C4-S5-N6-H22 118°; C9-C10-P11-C12 -162°; C1 on C2 equatorial; S5 on C4 equatorial; P11 on C10 equatorial | 0.31 |

C[C@H]1C[C@H](S(N)(=O)=O)CCC[C@H]1N(C)N

| conformer | shape | relative energy (kcal/mol) |
| --- | --- | --- |
| 1 | C3-C4-S5-N6 -69°; C4-S5-N6-H23 119°; C11-C12-N13-C14 -56°; C12-N13-N15-H35 81° | 0.00 |
| 2 | C3-C4-S5-N6 -69°; C4-S5-N6-H23 -115°; C11-C12-N13-C14 -173°; C12-N13-N15-H35 -81° | 1.17 |
| 3 | C3-C4-S5-N6 171°; C4-S5-N6-H23 -113°; C11-C12-N13-C14 -173°; C12-N13-N15-H35 -80° | 1.28 |
| 4 | C3-C4-S5-N6 58°; C4-S5-N6-H23 -113°; C11-C12-N13-C14 -47°; C12-N13-N15-H35 84° | 1.92 |
| 5 | C3-C4-S5-N6 -61°; C4-S5-N6-H23 117°; C11-C12-N13-C14 179°; C12-N13-N15-H35 -84° | 2.17 |

C[C@H]1C[C@H](S(N)(=O)=O)CCC[C@@H]1N(C)N

| conformer | shape | relative energy (kcal/mol) |
| --- | --- | --- |
| 1 | C3-C4-S5-N6 63°; C4-S5-N6-H23 115°; C11-C12-N13-C14 -61°; C12-N13-N15-H35 -93° | 0.00 |
| 2 | C3-C4-S5-N6 -64°; C4-S5-N6-H23 115°; C11-C12-N13-C14 65°; C12-N13-N15-H35 -152° | 0.03 |
| 3 | C3-C4-S5-N6 171°; C4-S5-N6-H23 120°; C11-C12-N13-C14 73°; C12-N13-N15-H35 -155° | 0.45 |
| 4 | C3-C4-S5-N6 -69°; C4-S5-N6-H23 -119°; C11-C12-N13-C14 -178°; C12-N13-N15-H35 -161° | 0.46 |
| 5 | C3-C4-S5-N6 -61°; C4-S5-N6-H23 117°; C11-C12-N13-C14 175°; C12-N13-N15-H35 -164° | 0.77 |

C[C@H]1C[C@@H](S(N)(=O)=O)CCC[C@H]1N(C)N

| conformer | shape | relative energy (kcal/mol) |
| --- | --- | --- |
| 1 | C3-C4-S5-N6 -61°; C4-S5-N6-H23 -117°; C11-C12-N13-C14 -65°; C12-N13-N15-H35 80° | 0.00 |
| 2 | C3-C4-S5-N6 60°; C4-S5-N6-H23 -117°; C11-C12-N13-C14 -79°; C12-N13-N15-H35 -91° | 0.35 |
| 3 | C3-C4-S5-N6 -63°; C4-S5-N6-H23 118°; C11-C12-N13-C14 61°; C12-N13-N15-H35 91° | 0.93 |
| 4 | C3-C4-S5-N6 65°; C4-S5-N6-H23 -116°; C11-C12-N13-C14 -62°; C12-N13-N15-H35 -166° | 0.95 |
| 5 | C3-C4-S5-N6 -175°; C4-S5-N6-H23 -115°; C11-C12-N13-C14 62°; C12-N13-N15-H35 92° | 1.00 |

C[C@H]1C[C@@H](S(N)(=O)=O)CCC[C@@H]1N(C)N

| conformer | shape | relative energy (kcal/mol) |
| --- | --- | --- |
| 1 | C3-C4-S5-N6 -58°; C4-S5-N6-H23 115°; C11-C12-N13-C14 64°; C12-N13-N15-H35 91° | 0.00 |
| 2 | C3-C4-S5-N6 67°; C4-S5-N6-H23 -118°; C11-C12-N13-C14 66°; C12-N13-N15-H35 92° | 0.41 |
| 3 | C3-C4-S5-N6 -56°; C4-S5-N6-H23 -121°; C11-C12-N13-C14 56°; C12-N13-N15-H35 -82° | 0.56 |
| 4 | C3-C4-S5-N6 -170°; C4-S5-N6-H23 115°; C11-C12-N13-C14 -60°; C12-N13-N15-H35 151° | 1.04 |
| 5 | C3-C4-S5-N6 67°; C4-S5-N6-H23 -118°; C11-C12-N13-C14 64°; C12-N13-N15-H35 93° | 1.24 |